Effects of one substituent, computed (gas phase, 298.15 K, ±1.9 kJ/mol)

Bond dissociation enthalpy

| substituent | molecule | product | bond dissociation enthalpy (kJ/mol) |
| --- | --- | --- | --- |
| acetyl | CC(=O)C(Br)CCBr | CC(=O)[C](Br)CCBr + [H] | 375 |
| bromo | BrCCC(Br)Br | BrCC[C](Br)Br + [H] | 403 |
| benzyl | BrCCC(Br)Cc1ccccc1 | BrCC[C](Br)Cc1ccccc1 + [H] | 408 |
| methyl | CC(Br)CCBr | C[C](Br)CCBr + [H] | 410 |
| difluoromethyl | FC(F)C(Br)CCBr | FC(F)[C](Br)CCBr + [H] | 414 |
| H | BrCCCBr | Br[CH]CCBr + [H] | 416 |

| substituent | molecule | product | bond dissociation enthalpy (kJ/mol) |
| --- | --- | --- | --- |
| vinyl | C=CC(N)C(=O)NCF | C=C[CH]C(=O)NCF + [NH2] | 293 |
| amino | NC(N)C(=O)NCF | [NH2] + N[CH]C(=O)NCF | 306 |
| formyl | NC(C=O)C(=O)NCF | [NH2] + O=C[CH]C(=O)NCF | 334 |
| methyl | CC(N)C(=O)NCF | C[CH]C(=O)NCF + [NH2] | 344 |
| carbamoyl | NC(=O)C(N)C(=O)NCF | NC(=O)[CH]C(=O)NCF + [NH2] | 352 |
| isopropyl | CC(C)C(N)C(=O)NCF | CC(C)[CH]C(=O)NCF + [NH2] | 352 |
| acetoxy | CC(=O)OC(N)C(=O)NCF | CC(=O)O[CH]C(=O)NCF + [NH2] | 353 |
| methylsulfonyl | CS(=O)(=O)C(N)C(=O)NCF | CS(=O)(=O)[CH]C(=O)NCF + [NH2] | 368 |

Proton affinity

| substituent | molecule | product | proton affinity (kJ/mol) |
| --- | --- | --- | --- |
| methyl | CC(=O)CCC(=O)O | CC(=[OH+])CCC(=O)O | 875 |
| methoxy | COC(=O)CCC(=O)O | COC(=[OH+])CCC(=O)O | 881 |
| methylthio | CSC(=O)CCC(=O)O | CSC(=[OH+])CCC(=O)O | 889 |
| benzyl | O=C(O)CCC(=O)Cc1ccccc1 | O=C(O)CCC(=[OH+])Cc1ccccc1 | 891 |
| 2-hydroxyethyl | O=C(O)CCC(=O)CCO | O=C(O)CCC(=[OH+])CCO | 892 |
| 4-chlorophenyl | O=C(O)CCC(=O)c1ccc(Cl)cc1 | O=C(O)CCC(=[OH+])c1ccc(Cl)cc1 | 894 |
| amino | NC(=O)CCC(=O)O | NC(=[OH+])CCC(=O)O | 914 |
| dimethylamino | CN(C)C(=O)CCC(=O)O | CN(C)C(=[OH+])CCC(=O)O | 945 |